## Geometry (calculated, isolated molecules, Å, at the energy minimum)

28
C10H13NO3S
C -0.0648 -1.1947 1.3310
C 0.1501 -2.5063 3.6459
O -0.0665 -2.7862 -1.0080
H -1.8322 1.7511 -0.0739
H 2.2617 3.6474 -2.9785
C -0.2776 2.7882 -1.1147
H 1.0940 -2.9070 3.2808
H -0.2812 -3.1790 4.3823
N 1.5879 3.8373 -2.2557
H -1.8687 -0.5324 0.3749
C 0.9703 2.7004 -1.7326
O -2.2050 -1.6652 2.7902
H 2.5878 1.3789 -2.2350
C -0.8917 -1.9135 -0.9108
S -1.0171 -2.4000 2.2866
H 0.0858 -0.3316 1.9806
H -1.8795 -2.5424 -2.3601
H 0.9506 4.5653 -2.5320
O -1.9525 -1.8156 -1.7286
C -0.2173 0.4317 -0.5678
C -0.8613 1.6652 -0.5439
H -0.7919 3.7399 -1.0811
C 1.0305 0.3467 -1.1853
H 0.8912 -1.6426 1.0600
H 1.5462 -0.6046 -1.2267
C 1.6181 1.4632 -1.7612
C -0.8455 -0.7805 0.0902
H 0.2786 -1.5137 4.0735

Structure: C[S@@](=O)C[C@H](C(=O)O)c1ccc(N)cc1

19
C5H10O3S
C -0.4478 0.3094 0.5308
O -0.0727 2.6340 0.2565
C 0.0431 1.4355 -0.3409
S -2.2292 0.1148 0.2263
C 1.7950 -0.8139 0.7510
H 0.3336 -1.2446 -0.7336
H -1.8410 -1.4992 -1.5384
H -0.3937 0.6231 1.5714
H -1.6885 0.1758 -2.1289
H 2.3259 -1.7531 0.5785
H -0.1178 -1.7638 0.8965
H 2.2833 -0.0337 0.1608
O 0.4728 1.3025 -1.4606
H 2.7052 -0.3358 2.4114
C -2.2409 -0.4911 -1.4714
C 0.3516 -0.9667 0.3198
O 1.7998 -0.4784 2.1337
H 0.2079 3.2910 -0.3932
H -3.2865 -0.5057 -1.7699

Structure: CS[C@@H](CCO)C(=O)O

21
C6H10O4S
C 0.2284 -0.9146 0.1879
H 3.1394 -0.7483 -1.1015
O 2.1832 0.4232 0.6024
C 1.6348 -0.4287 -0.0490
H -1.6894 -0.1700 0.7728
S 0.2601 -2.2219 1.4460
H -1.8071 2.9100 -2.0975
H -0.1426 -1.4179 -0.7025
H -0.5815 2.0278 -2.9941
H 1.0545 -2.1179 3.6419
C -1.5756 1.9524 -2.5574
H 1.8397 -0.8575 2.6706
C 0.8954 -1.3473 2.8911
O -0.7638 1.1931 -0.4908
H -0.3088 0.7700 1.4189
H 0.1792 -0.6260 3.2747
H -2.3007 1.7136 -3.3267
C -1.5777 0.8724 -1.5194
O -2.2034 -0.1544 -1.5738
C -0.6979 0.2236 0.5657
O 2.2339 -1.0816 -1.0593

Structure: CS[C@@H](COC(C)=O)C(=O)O

17
C4H7NO4S
O -2.4344 1.3839 1.9280
C 0.6961 0.4521 -2.2574
H 0.7460 -3.1001 0.6441
S 1.7496 0.5933 -0.7994
O 1.0670 -2.2144 0.8568
H 0.2409 -0.5327 -2.3190
H -0.0694 1.2230 -2.2802
O -1.0899 -0.2035 2.5447
H 1.2182 0.1488 1.4339
C 0.6197 0.0831 0.5283
H -0.2881 2.0364 0.6985
C 0.2060 -1.3502 0.3099
O -0.7660 -1.6781 -0.3222
H 1.3615 0.5939 -3.1055
C -0.5803 0.9949 0.6012
N -1.4407 0.6940 1.7943
H -1.2361 0.8756 -0.2560

Structure: CS[C@@H](C[N+](=O)[O-])C(=O)O

27
C10H13NO2S
H 0.9960 1.6696 -0.4911
H -2.2359 -0.0647 -0.4917
H 1.0972 0.0005 3.5162
C 1.0658 -1.8545 -2.0443
O 0.1941 1.5527 2.1216
C 2.1385 0.2487 -1.6113
H -2.0917 2.3801 2.5608
N 3.3401 -1.4878 -2.8082
H 2.9968 0.9021 -1.7012
C -0.1553 0.4007 2.1964
C -2.9930 1.8809 2.2141
S -2.8277 0.0903 2.3441
H -1.1866 -1.2879 1.4280
H 3.1778 -2.2119 -3.4879
H 1.0829 -2.8472 -2.4756
C -0.1114 -0.1388 -0.7963
H -3.2249 2.1869 1.1977
C -0.0594 -1.4121 -1.3636
O 0.4192 -0.4841 3.0284
H -0.9167 -2.0691 -1.2798
C -1.3242 0.3095 -0.0248
H -1.3738 1.3975 -0.0118
C 1.0076 0.6812 -0.9311
C -1.2927 -0.2036 1.4133
H 3.9208 -0.7585 -3.1869
H -3.8252 2.1455 2.8622
C 2.1816 -1.0259 -2.1771

Structure: CS[C@@H](Cc1ccc(N)cc1)C(=O)O

27
C10H11NO4S
C 0.5753 1.6133 -2.0577
H -0.4840 -2.2528 0.0365
S -1.2032 -2.0008 2.8266
H -3.1631 -2.1506 1.4083
O 0.0844 1.0998 2.8827
C 1.5023 -0.7980 -1.0182
C -0.7714 0.5357 2.0172
H 3.3391 -0.3578 -2.0682
H -1.2438 1.1821 -1.0121
N 2.7297 1.9694 -3.1849
C -0.3782 -0.8759 1.6612
O -1.7550 1.0958 1.6008
C 0.2065 -0.3706 -0.7204
H -3.2169 -0.7150 2.4647
H -0.2702 1.9727 3.0949
H -1.7144 -0.9867 -0.0150
C 1.8549 1.1576 -2.3300
H 1.8590 -1.7391 -0.6202
O 3.8584 1.5518 -3.3994
C -0.2456 0.8401 -1.2473
C 2.3380 -0.0397 -1.8250
H 0.6806 -1.0084 1.8818
C -2.9383 -1.7634 2.3983
H 0.2422 2.5505 -2.4744
C -0.6654 -1.1897 0.1934
H -3.4978 -2.3339 3.1357
O 2.2769 3.0138 -3.6293

Structure: CS[C@@H](Cc1ccc([N+](=O)[O-])cc1)C(=O)O